Isomers (calculated, isolated molecules, 298.15 K):

C17H21FO2S (±0.9 kcal/mol):

isomer: enthalpy above the lowest of these (kcal/mol)
CCO[C@@]1(F)CC[C@@H]2[C@@H](/C=C/c3ccccc3)CS[C@@H]2O1: 18.6
COC(=O)[C@@H]1C[C@@H](F)[C@@H]2CCS[C@H](Cc3ccccc3)[C@H]21: 0.0

C8H11NO4S (±0.2 kcal/mol):

C=C/C=C(/C(=O)NC(C)=O)S(C)(=O)=O: 0.1
C=C/C=C(\C(=O)NC(C)=O)S(C)(=O)=O: 0.0

C10H11NO3Si (±0.2 kcal/mol):

O=C(/C=C\c1ccc([N+](=O)[O-])cc1)C[SiH3]: 4.5
O=C(/C=C/c1ccc([N+](=O)[O-])cc1)C[SiH3]: 0.0

C12H19N3O2S (±0.3 kcal/mol):

O[C@@H](Cc1nc[nH]n1)O[C@@H]1C[C@H]2CCCCS[C@@H]21: 3.3
O[C@@H](Cc1nc[nH]n1)O[C@H]1C[C@@H]2CCCCS[C@H]21: 3.1
O[C@@H](Cc1nc[nH]n1)O[C@@H]1C[C@@H]2CCCCS[C@@H]21: 0.8
O[C@@H](Cc1nc[nH]n1)O[C@H]1C[C@@H]2CCCCS[C@@H]21: 0.0

C4H9N3O4 (±0.5 kcal/mol):

CN(C)N[C@@H](C(=O)O)[N+](=O)[O-]: 8.1
CN(C)[C@@H](N[N+](=O)[O-])C(=O)O: 0.0

C6H5F3O2 (±0.2 kcal/mol):

CC#C[C@@H]1O[C@@H]1OC(F)(F)F: 0.9
CC#C[C@@H]1O[C@H]1OC(F)(F)F: 0.0

C9H8N4O2 (±0.7 kcal/mol):

O=C(CNc1ccnnc1)c1ncco1: 87.0
N#Cc1ccc(NC(=O)NC(N)=O)cc1: 6.5
NC(=O)c1ccc2nc(C(N)=O)[nH]c2c1: 0.0

C10H12O2S (±0.6 kcal/mol):

CC#CCOCOCc1cccs1: 74.8
C=CO[C@@H](/C=C/c1ccco1)SC: 62.7
O=CC[C@@H](Cc1cccs1)[C@@H]1CO1: 50.2
COC(=S)Cc1ccc(OC)cc1: 32.5
C=CCc1ccc(S(C)(=O)=O)cc1: 32.0
C=C(C)c1ccc(S(C)(=O)=O)cc1: 28.0
CC(=O)COc1ccccc1CS: 21.8
OCOC(=S)CCc1ccccc1: 18.1
COC(=O)CSCc1ccccc1: 8.7
COC(=O)CCc1cccc(S)c1: 5.3
CCc1cccc(C(=O)OCS)c1: 3.1
CCCSc1ccccc1C(=O)O: 0.0